## Calculated conformers (gas phase, atoms numbered as in the SMILES, hydrogens last, from a machine-learned potential, ±0.4 kJ/mol)

### C[C@H](CCC(=O)O)OC(=O)C[N+](=O)[O-]

conformer,shape,ΔE (kJ/mol)
1,C1-C2-C3-C4 176°; C2-C3-C4-C5 63°; C3-C4-C5-O6 -114°; C4-C5-O7-H23 -170°; C1-C2-O8-C9 -97°; hydrogen bond O7-H···O14 2.19 Å,0.0
2,C1-C2-C3-C4 180°; C2-C3-C4-C5 -70°; C3-C4-C5-O6 -6°; C4-C5-O7-H23 179°; C1-C2-O8-C9 -85°,7.5
3,C1-C2-C3-C4 -168°; C2-C3-C4-C5 -49°; C3-C4-C5-O6 106°; C4-C5-O7-H23 178°; C1-C2-O8-C9 -97°,10.8
4,C1-C2-C3-C4 178°; C2-C3-C4-C5 -178°; C3-C4-C5-O6 2°; C4-C5-O7-H23 -179°; C1-C2-O8-C9 -82°,14.3
5,C1-C2-C3-C4 -169°; C2-C3-C4-C5 -47°; C3-C4-C5-O6 108°; C4-C5-O7-H23 178°; C1-C2-O8-C9 -90°,14.7

### C[C@H](CCC(=O)O)OC(=O)Cc1ccco1

conformer,shape,ΔE (kJ/mol)
1,C1-C2-C3-C4 -178°; C2-C3-C4-C5 67°; C3-C4-C5-O6 -126°; C4-C5-O7-H25 -170°; C1-C2-O8-C9 -86°,0.0
2,C1-C2-C3-C4 178°; C2-C3-C4-C5 -70°; C3-C4-C5-O6 -12°; C4-C5-O7-H25 179°; C1-C2-O8-C9 -80°,7.6
3,C1-C2-C3-C4 178°; C2-C3-C4-C5 -66°; C3-C4-C5-O6 -15°; C4-C5-O7-H25 -179°; C1-C2-O8-C9 -140°,8.1
4,C1-C2-C3-C4 173°; C2-C3-C4-C5 -74°; C3-C4-C5-O6 -88°; C4-C5-O7-H25 -1°; C1-C2-O8-C9 -141°; hydrogen bond O7-H···O10 1.79 Å,11.2
5,C1-C2-C3-C4 178°; C2-C3-C4-C5 -177°; C3-C4-C5-O6 4°; C4-C5-O7-H25 -179°; C1-C2-O8-C9 -80°,11.5

### C[C@H](CCCO)OC(=O)C[C@@H]1CO1

conformer,shape,ΔE (kJ/mol)
1,C1-C2-C3-C4 169°; C2-C3-C4-C5 61°; C3-C4-C5-O6 51°; C4-C5-O6-H24 -67°; C1-C2-O7-C8 -80°,0.0
2,C1-C2-C3-C4 180°; C2-C3-C4-C5 -68°; C3-C4-C5-O6 -58°; C4-C5-O6-H24 -66°; C1-C2-O7-C8 -134°,1.8
3,C1-C2-C3-C4 -50°; C2-C3-C4-C5 -68°; C3-C4-C5-O6 80°; C4-C5-O6-H24 -67°; C1-C2-O7-C8 -155°,2.5
4,C1-C2-C3-C4 175°; C2-C3-C4-C5 176°; C3-C4-C5-O6 64°; C4-C5-O6-H24 -71°; C1-C2-O7-C8 -92°,3.2
5,C1-C2-C3-C4 178°; C2-C3-C4-C5 -178°; C3-C4-C5-O6 -180°; C4-C5-O6-H24 180°; C1-C2-O7-C8 -82°,6.3

### C[C@H](CCCO)OC(=O)CCF

conformer,shape,ΔE (kJ/mol)
1,C1-C2-C3-C4 -177°; C2-C3-C4-C5 -56°; C3-C4-C5-O6 -56°; C4-C5-O6-H23 179°; C1-C2-O7-C8 -85°,0.0
2,C1-C2-C3-C4 177°; C2-C3-C4-C5 179°; C3-C4-C5-O6 61°; C4-C5-O6-H23 180°; C1-C2-O7-C8 -85°,0.7
3,C1-C2-C3-C4 177°; C2-C3-C4-C5 -179°; C3-C4-C5-O6 180°; C4-C5-O6-H23 179°; C1-C2-O7-C8 -83°,2.5
4,C1-C2-C3-C4 177°; C2-C3-C4-C5 180°; C3-C4-C5-O6 61°; C4-C5-O6-H23 179°; C1-C2-O7-C8 -121°,2.6
5,C1-C2-C3-C4 177°; C2-C3-C4-C5 -178°; C3-C4-C5-O6 178°; C4-C5-O6-H23 62°; C1-C2-O7-C8 -83°,3.4

### C[C@H](CCCO)OC(=O)CCc1ccccc1

conformer,shape,ΔE (kJ/mol)
1,C1-C2-C3-C4 -178°; C2-C3-C4-C5 -58°; C3-C4-C5-O6 -60°; C4-C5-O6-H28 78°; C1-C2-O7-C8 -87°,0.0
2,C1-C2-C3-C4 -48°; C2-C3-C4-C5 -56°; C3-C4-C5-O6 -53°; C4-C5-O6-H28 70°; C1-C2-O7-C8 -78°,0.2
3,C1-C2-C3-C4 -48°; C2-C3-C4-C5 -71°; C3-C4-C5-O6 76°; C4-C5-O6-H28 -63°; C1-C2-O7-C8 -85°,0.4
4,C1-C2-C3-C4 -56°; C2-C3-C4-C5 -172°; C3-C4-C5-O6 -64°; C4-C5-O6-H28 72°; C1-C2-O7-C8 -155°,3.1
5,C1-C2-C3-C4 -59°; C2-C3-C4-C5 -178°; C3-C4-C5-O6 -61°; C4-C5-O6-H28 -66°; C1-C2-O7-C8 -82°,7.0

### C[C@H](CCCO)OC(=O)CN(C)C

conformer,shape,ΔE (kJ/mol)
1,C1-C2-C3-C4 -51°; C2-C3-C4-C5 -67°; C3-C4-C5-O6 84°; C4-C5-O6-H24 -99°; C1-C2-O7-C8 -75°; hydrogen bond O6-H···N11 2.05 Å,0.0
2,C1-C2-C3-C4 85°; C2-C3-C4-C5 63°; C3-C4-C5-O6 53°; C4-C5-O6-H24 -79°; C1-C2-O7-C8 -159°; hydrogen bond O6-H···O9 2.02 Å,5.0
3,C1-C2-C3-C4 -175°; C2-C3-C4-C5 -56°; C3-C4-C5-O6 79°; C4-C5-O6-H24 -171°; C1-C2-O7-C8 -90°,12.1
4,C1-C2-C3-C4 178°; C2-C3-C4-C5 180°; C3-C4-C5-O6 64°; C4-C5-O6-H24 -71°; C1-C2-O7-C8 -81°,12.7
5,C1-C2-C3-C4 178°; C2-C3-C4-C5 -68°; C3-C4-C5-O6 -58°; C4-C5-O6-H24 -68°; C1-C2-O7-C8 -135°,13.5